Computed bonds broken and formed (gas phase, 298.15 K, bond dissociation enthalpies in kcal/mol, from a machine-learned potential, ±0.5 kcal/mol)

C=Cc1cncc(N)c1 + F (hydrogen fluoride) → C=CF + Nc1cccnc1 (3-aminopyridine): ΔH 15.6 kcal/mol
  broken: C-C in C=Cc1cncc(N)c1 116.1, F-H in F (hydrogen fluoride) 136.3
  formed: C-F in C=CF 124.1, C-H in Nc1cccnc1 (3-aminopyridine) 112.7

CC(=O)CSCC#N + C (methane) → CSCC#N + CC(C)=O (acetone): ΔH 2.6 kcal/mol
  broken: S-C in CC(=O)CSCC#N 70.5, C-H in C (methane) 104.7
  formed: S-C in CSCC#N 76.2, C-H in CC(C)=O (acetone) 96.4